Calculated positions (Å) and forces (eV/Å, ±0.009), distorted molecules. Atoms in the order of the SMILES, hydrogens last

O=C(CO)CC(=O)C(=O)O:

Energy above the relaxed shape: 4.828 eV

16
positions, forces
O 1.117 -0.328 1.062 -1.472 3.284 -1.043
C 0.619 0.666 0.414 3.361 -10.206 -3.402
C 0.386 1.888 0.917 8.074 6.316 1.225
O 1.227 2.037 2.112 -1.879 1.294 -0.732
C 0.362 0.297 -1.088 -5.453 -1.468 3.612
C -0.175 -1.422 -1.209 3.308 8.750 0.024
O 0.188 -2.037 -2.127 0.070 -2.607 -1.162
C -1.262 -1.518 -0.275 -3.859 -3.095 1.290
O -1.870 -0.659 0.374 2.217 -3.078 -2.127
O -1.663 -2.889 -0.403 -7.136 10.958 10.580
H 0.815 2.808 0.180 -1.375 -2.584 1.656
H -0.581 1.928 0.924 -6.076 1.243 1.214
H 1.388 1.167 2.467 -0.120 -0.652 -0.102
H 1.139 0.596 -1.639 3.093 0.551 -2.315
H -0.559 0.898 -1.379 0.991 -0.769 -0.136
H -1.337 -3.438 -0.905 6.257 -7.936 -8.582

[SiH3][C@H]1CCCO1:

Energy above the relaxed shape: 0.300 eV

16
positions, forces
Si 1.110 1.850 -1.045 -1.308 -0.594 1.006
C 0.303 0.152 -0.636 0.749 0.687 -1.069
C 0.694 -0.481 0.695 1.186 0.932 0.419
C -0.547 -1.163 1.151 -2.577 0.056 -0.182
C -1.599 -0.810 0.013 -0.910 1.183 2.698
O -1.103 0.392 -0.545 0.248 -0.727 -0.451
H 0.751 2.780 0.064 0.127 -0.132 -0.212
H 2.517 1.660 -1.097 1.169 -0.060 -0.080
H 0.610 2.361 -2.300 -0.149 0.191 -0.502
H 0.563 -0.579 -1.456 -0.547 0.495 0.489
H 0.954 0.306 1.423 0.086 -0.263 -0.276
H 1.558 -1.144 0.590 -0.181 0.129 0.026
H -0.937 -0.832 2.129 0.369 0.030 -0.505
H -0.496 -2.222 1.184 0.373 -1.040 0.165
H -1.685 -1.611 -0.671 0.202 -0.761 -1.169
H -2.637 -0.612 0.415 1.165 -0.125 -0.358

CC#CCN(C)/C=C/c1ccc(C(F)(F)F)cc1:

Energy above the relaxed shape: 1.309 eV

32
positions, forces
C -0.595 2.323 -4.519 -0.370 0.011 -2.853
C -0.547 0.943 -4.082 -0.014 6.583 -2.000
C -0.585 -0.137 -3.697 -0.273 -8.718 2.802
C -0.534 -1.592 -3.144 -0.431 2.742 -0.685
N 0.393 -1.687 -2.089 3.059 -0.582 0.587
C 1.864 -1.544 -2.467 -2.199 2.139 3.440
C 0.024 -1.239 -0.865 0.362 1.417 2.010
C 0.790 -0.640 0.126 2.201 -1.450 -3.338
C 0.375 -0.283 1.435 -0.954 -0.516 -0.933
C 1.129 0.592 2.155 0.334 1.689 3.728
C 0.737 1.044 3.467 -1.392 -1.864 -2.679
C -0.504 0.607 3.982 0.988 -0.281 -0.655
C -0.924 1.011 5.338 0.472 0.327 0.850
F -0.402 0.172 6.278 -0.469 0.540 -0.347
F -0.456 2.259 5.653 -0.713 -0.988 -0.137
F -2.260 0.988 5.482 0.604 0.249 0.187
C -1.247 -0.330 3.278 0.273 -0.528 -2.890
C -0.817 -0.752 1.932 -1.223 1.178 4.350
H -0.370 3.021 -3.746 0.044 0.438 0.528
H -1.609 2.546 -4.995 1.269 -0.181 0.859
H 0.148 2.463 -5.372 -0.810 -0.024 1.136
H -1.503 -1.885 -2.778 -0.437 0.004 0.015
H -0.240 -2.259 -3.909 0.168 -0.600 -0.971
H 2.002 -1.985 -3.368 0.521 -1.524 -2.553
H 2.077 -0.456 -2.554 0.079 -0.568 0.040
H 2.472 -1.965 -1.650 -0.282 0.038 -0.576
H -1.033 -1.307 -0.657 -0.259 -0.138 -0.212
H 1.907 -0.528 -0.097 -1.693 0.043 0.354
H 2.079 0.953 1.816 0.267 0.037 -0.457
H 1.332 1.726 3.979 0.870 0.982 0.829
H -2.207 -0.696 3.636 0.294 0.094 0.098
H -1.449 -1.439 1.434 -0.281 -0.550 -0.525

C=C/C=C(\OC)C(=O)CC:

Energy above the relaxed shape: 1.899 eV

22
positions, forces
C 0.196 3.086 2.174 -0.102 -4.134 -2.354
C 0.100 2.433 0.865 0.077 4.542 6.886
C 0.164 1.100 0.729 1.284 -5.657 -0.666
C 0.157 0.477 -0.523 -0.894 0.359 1.771
O -0.051 1.231 -1.639 4.099 0.779 2.801
C -1.149 1.027 -2.327 -0.456 -3.495 -5.581
C 0.304 -1.005 -0.684 0.387 1.907 1.624
O 0.429 -1.415 -1.800 0.089 -1.411 -0.929
C 0.377 -1.829 0.615 3.248 -2.267 -1.991
C 0.470 -3.351 0.231 2.270 -0.613 0.239
H 0.324 2.472 3.105 0.019 0.494 -1.161
H 0.048 4.104 2.347 -0.125 1.479 -0.218
H -0.137 3.065 0.103 -0.342 1.332 -2.263
H 0.391 0.405 1.642 -0.511 1.604 -1.786
H -1.113 1.700 -3.195 -0.319 -0.173 0.326
H -1.181 -0.078 -2.767 0.003 2.086 0.640
H -2.002 1.121 -1.801 -3.040 0.742 1.960
H -0.467 -1.723 1.181 -2.121 0.713 1.518
H 1.307 -1.587 1.245 -1.426 -0.040 -1.044
H -0.293 -3.715 -0.452 -0.480 0.203 0.469
H 1.415 -3.601 -0.368 -1.044 0.778 0.865
H 0.589 -3.993 1.161 -0.614 0.773 -1.107

O=C(CC(=O)OC(F)(F)F)Oc1ccccc1:

Energy above the relaxed shape: 2.734 eV

24
positions, forces
O 1.627 -1.312 -0.193 2.234 -6.697 -2.770
C 1.341 -0.298 0.171 -4.390 9.418 3.510
C 1.513 0.397 1.503 3.660 -3.296 3.629
C 0.420 0.061 2.526 3.665 3.712 -0.788
O -0.545 -0.478 2.238 -4.023 -2.687 -0.063
O 0.700 0.732 3.743 -0.060 -1.070 -1.179
C -0.198 0.573 4.760 -1.314 1.636 -2.242
F -0.398 -0.685 5.037 -0.629 -0.118 0.254
F 0.299 1.213 5.740 0.702 0.511 2.230
F -1.378 1.254 4.445 1.196 -1.740 0.349
O 0.444 0.680 -0.422 0.586 -3.404 -2.537
C -0.065 0.081 -1.712 1.858 4.068 1.538
C 0.389 0.780 -2.849 -8.039 -8.779 -1.629
C -0.305 0.243 -4.062 1.555 1.574 2.670
C -1.266 -0.775 -3.994 2.994 2.593 1.747
C -1.585 -1.313 -2.777 -2.335 -1.702 -1.064
C -1.055 -0.844 -1.623 -0.052 -1.560 2.704
H 2.473 -0.076 2.070 -1.766 0.981 -1.422
H 1.728 1.428 1.499 -0.133 1.175 -0.382
H 1.032 1.464 -2.790 4.955 5.366 0.122
H -0.068 0.772 -4.953 -0.010 -0.081 -0.862
H -1.640 -1.055 -4.883 -1.629 -1.256 -2.656
H -2.383 -2.080 -2.821 0.661 0.408 0.560
H -1.307 -1.307 -0.603 0.314 0.948 -1.718

CS(=O)(=O)c1ccnc(CO)n1:

Energy above the relaxed shape: 2.074 eV

20
positions, forces
C -0.116 0.797 -2.834 -1.793 3.429 -3.600
S -0.879 1.540 -1.581 -1.946 9.294 4.996
O -2.332 1.769 -1.723 2.072 -1.558 -0.648
O -0.168 2.911 -1.187 -1.611 -5.172 -1.848
C -0.627 0.568 -0.124 -3.221 1.022 -1.867
C -1.695 0.337 0.703 0.752 -1.072 1.485
C -1.341 -0.475 1.806 -3.323 1.190 0.130
N -0.167 -0.943 2.055 2.686 -0.397 -1.596
C 0.731 -0.683 1.062 1.542 -0.186 0.896
C 2.161 -1.263 1.287 -2.946 -0.447 -2.934
O 2.217 -2.113 2.310 -0.653 -1.798 3.458
N 0.533 0.077 -0.034 3.231 -2.279 1.684
H 0.843 0.681 -2.616 4.119 -0.563 0.777
H -0.623 -0.043 -3.029 -1.622 -3.404 -0.890
H -0.290 1.528 -3.705 0.471 -1.056 1.223
H -2.689 0.689 0.561 -0.330 0.277 -0.244
H -2.113 -0.732 2.536 0.113 0.148 -0.204
H 2.391 -1.859 0.376 0.026 0.697 0.120
H 2.816 -0.458 1.350 1.323 1.518 0.202
H 1.405 -2.099 2.886 1.110 0.361 -1.139

CC[C@H](C=O)/C=C/COC:

Energy above the relaxed shape: 1.646 eV

24
positions, forces
C 0.137 -0.014 -2.427 1.212 2.580 -2.255
C 1.114 -0.952 -1.812 -2.656 -3.660 -0.264
C 1.525 -0.596 -0.457 -0.425 0.478 2.412
C 2.569 -1.517 0.131 1.367 -2.600 -0.716
O 2.971 -2.583 -0.389 -1.219 2.643 0.996
C 0.372 -0.435 0.564 -0.118 -4.999 -1.947
C 0.117 0.531 1.368 0.181 4.371 1.089
C -1.039 0.640 2.349 1.053 -2.041 -1.316
O -1.894 1.688 2.046 0.541 -0.035 2.468
C -2.683 1.401 1.010 2.909 1.908 -5.630
H -0.776 0.136 -1.905 -0.661 -0.083 0.743
H -0.131 -0.288 -3.472 0.234 -0.072 0.711
H 0.621 1.040 -2.547 -0.796 -1.568 0.315
H 0.547 -2.016 -1.749 1.428 2.054 -0.151
H 1.982 -1.125 -2.405 0.552 -0.066 -0.637
H 1.960 0.377 -0.468 0.753 0.973 -0.047
H 3.036 -1.226 1.099 -0.404 0.140 -0.318
H -0.274 -1.389 0.653 0.888 1.428 -0.222
H 0.720 1.486 1.244 -0.634 -1.112 0.364
H -0.610 0.743 3.311 0.049 0.546 1.118
H -1.522 -0.365 2.313 -0.231 0.673 0.165
H -1.988 1.513 -0.057 -1.697 -0.787 2.398
H -3.208 0.522 0.925 -0.799 -2.513 0.560
H -3.341 2.174 0.824 -1.529 1.742 0.166

CN(C)C=C=CC1CCC1:

Energy above the relaxed shape: 0.423 eV

25
positions, forces
C 2.302 0.232 -0.384 0.484 -1.932 -0.624
N 2.128 -0.871 0.592 0.720 0.763 -1.715
C 3.383 -1.167 1.250 -0.007 -0.299 1.105
C 1.006 -0.761 1.404 0.243 0.620 -0.672
C 0.039 0.113 1.269 -0.389 0.721 0.211
C -0.986 0.930 1.113 1.009 -2.445 -0.497
C -2.094 0.613 0.232 -0.668 -0.039 -3.152
C -2.204 1.423 -1.171 0.551 -0.255 1.177
C -2.684 0.151 -1.839 -1.436 -0.456 0.791
C -2.100 -0.654 -0.665 1.774 0.525 -0.405
H 3.128 -0.035 -1.098 -0.598 0.294 0.909
H 1.421 0.330 -0.992 -0.537 0.009 -0.092
H 2.486 1.164 0.094 0.335 0.913 0.486
H 4.184 -1.427 0.537 -0.580 0.112 0.204
H 3.716 -0.301 1.862 0.067 -0.344 -0.215
H 3.221 -2.021 1.946 0.236 0.511 -0.480
H 0.949 -1.505 2.141 -0.114 -0.895 1.046
H -1.057 1.821 1.614 0.080 2.091 1.310
H -3.056 0.684 0.684 -0.710 0.228 0.713
H -1.203 1.651 -1.511 0.258 0.270 0.010
H -2.824 2.302 -1.168 -0.219 0.342 -0.156
H -2.377 -0.076 -2.843 0.277 -0.043 -0.352
H -3.789 0.080 -1.791 0.478 0.095 -0.154
H -1.059 -0.976 -0.878 -0.480 0.241 0.110
H -2.620 -1.500 -0.317 -0.773 -1.025 0.441